Isomers (calculated, isolated molecules, 298.15 K, ±0.4 kcal/mol)

C6H14ClOP:

| isomer | enthalpy above the lowest of these (kcal/mol) |
| --- | --- |
| CP(C)C[C@@H](Cl)CCO | 37.0 |
| CP(C)(=O)CCCCCl | 0.0 |
| CP(C)[C@@H](CO)CCCl | 38.8 |
| CP(C)[C@@H](Cl)CCCO | 38.0 |

C4H7BO3:

| isomer | enthalpy above the lowest of these (kcal/mol) |
| --- | --- |
| CC(=O)/C=C\B(O)O | 0.0 |
| O/C=C/C=C/B(O)O | 13.2 |
| OCC=C=CB(O)O | 29.8 |